Conformers, calculated (isolated molecules, atoms numbered as in the SMILES, hydrogens last, ±0.4 kJ/mol)

NC(=O)CC(=O)Cc1ccncc1:

| conformer | shape | relative energy (kJ/mol) |
| --- | --- | --- |
| 1 | H14-N1-C2-O3 -4°; N1-C2-C4-C5 -101°; C2-C4-C5-O6 111°; C4-C5-C7-C8 -63°; C5-C7-C8-C9 97° | 0.0 |
| 2 | H14-N1-C2-O3 9°; N1-C2-C4-C5 47°; C2-C4-C5-O6 -45°; C4-C5-C7-C8 63°; C5-C7-C8-C9 -111°; hydrogen bond N1-H···O6 2.06 Å | 0.3 |
| 3 | H14-N1-C2-O3 6°; N1-C2-C4-C5 16°; C2-C4-C5-O6 -8°; C4-C5-C7-C8 78°; C5-C7-C8-C9 70°; hydrogen bond N1-H···O6 1.96 Å | 1.5 |
| 4 | H14-N1-C2-O3 -7°; N1-C2-C4-C5 -86°; C2-C4-C5-O6 127°; C4-C5-C7-C8 100°; C5-C7-C8-C9 66° | 2.3 |

CN/C(=C/P(C)C)N(C#Cc1cc(N)ncn1)c1nnns1:

| conformer | shape | relative energy (kJ/mol) |
| --- | --- | --- |
| 1 | C1-N2-C3-C4 1°; C3-C4-P5-C6 116°; N2-C3-N8-C9 133°; C12-C13-N14-H35 167°; C3-N8-C18-N19 -173° | 0.0 |
| 2 | C1-N2-C3-C4 16°; C3-C4-P5-C6 -140°; N2-C3-N8-C9 58°; C12-C13-N14-H35 19°; C3-N8-C18-N19 175° | 1.8 |